Conformers, computed (isolated molecules, atoms numbered as in the SMILES, hydrogens last, machine-learned potential, ±0.1 kcal/mol):

**OCc1ccc([C@@H]2CO2)[nH]1**

conformer  shape                                                   ΔE (kcal/mol)
1          H11-O1-C2-C3 55°; O1-C2-C3-C4 -123°; C5-C6-C7-C8 -128°  0.00
2          H11-O1-C2-C3 -53°; O1-C2-C3-C4 124°; C5-C6-C7-C8 -126°  0.10
3          H11-O1-C2-C3 -41°; O1-C2-C3-C4 -48°; C5-C6-C7-C8 -127°  2.12
4          H11-O1-C2-C3 56°; O1-C2-C3-C4 -125°; C5-C6-C7-C8 52°    2.29

**OCc1ccc(CF)[nH]1**

conformer  shape                                                  ΔE (kcal/mol)
1          H10-O1-C2-C3 170°; O1-C2-C3-C4 145°; C5-C6-C7-F8 111°  0.00
2          H10-O1-C2-C3 -54°; O1-C2-C3-C4 123°; C5-C6-C7-F8 179°  0.58
3          H10-O1-C2-C3 40°; O1-C2-C3-C4 69°; C5-C6-C7-F8 -115°   1.08
4          H10-O1-C2-C3 42°; O1-C2-C3-C4 58°; C5-C6-C7-F8 -118°   1.12

**OCc1ccc(F)[nH]1**

conformer  shape                                ΔE (kcal/mol)
1          H9-O1-C2-C3 57°; O1-C2-C3-C4 -127°   0.00
2          H9-O1-C2-C3 -179°; O1-C2-C3-C4 180°  2.13
3          H9-O1-C2-C3 41°; O1-C2-C3-C4 55°     2.69

**OCc1ccc(Oc2ccccc2)[nH]1**

conformer  shape                                                                   ΔE (kcal/mol)
1          H15-O1-C2-C3 -56°; O1-C2-C3-C4 126°; C5-C6-O7-C8 96°; C6-O7-C8-C9 177°  0.00
2          H15-O1-C2-C3 -55°; O1-C2-C3-C4 124°; C5-C6-O7-C8 4°; C6-O7-C8-C9 86°    1.07
3          H15-O1-C2-C3 172°; O1-C2-C3-C4 139°; C5-C6-O7-C8 98°; C6-O7-C8-C9 -4°   1.36